Conformers (computed, gas phase, atoms numbered as in the SMILES, hydrogens last, ±0.004 eV)

**C[S@@](=O)[C@@H]1CC[C@@H](S)C1**

| conformer | shape | relative energy (eV) |
| --- | --- | --- |
| 1 | C1-S2-C4-C5 -66°; C6-C7-S8-H19 171° | 0.000 |
| 2 | C1-S2-C4-C5 -63°; C6-C7-S8-H19 -177° | 0.002 |
| 3 | C1-S2-C4-C5 -68°; C6-C7-S8-H19 53° | 0.032 |
| 4 | C1-S2-C4-C5 -174°; C6-C7-S8-H19 -60° | 0.038 |
| 5 | C1-S2-C4-C5 -167°; C6-C7-S8-H19 -178° | 0.068 |

**C[S@@](=O)[C@@H]1CC[C@H](S)C1**

| conformer | shape | relative energy (eV) |
| --- | --- | --- |
| 1 | C1-S2-C4-C5 -63°; C6-C7-S8-H19 -76° | 0.000 |
| 2 | C1-S2-C4-C5 -70°; C6-C7-S8-H19 -59° | 0.060 |
| 3 | C1-S2-C4-C5 -175°; C6-C7-S8-H19 -59° | 0.067 |
| 4 | C1-S2-C4-C5 -67°; C6-C7-S8-H19 180° | 0.078 |
| 5 | C1-S2-C4-C5 -175°; C6-C7-S8-H19 179° | 0.079 |

**C[C@@H]1CCC[C@@H](C#N)C1**

| conformer | shape | relative energy (eV) |
| --- | --- | --- |
| 1 | C1 on C2 equatorial; C7 on C6 axial | 0.000 |
| 2 | C1 on C2 axial; C7 on C6 equatorial | 0.078 |
| 3 | differs in other angles | 0.268 |